# Bonds broken and formed, computed (isolated molecules, 298.15 K, bond dissociation enthalpies in kcal/mol, from a machine-learned potential, ±0.5 kcal/mol)

CCC#CC[N+](=O)[O-] + N (ammonia) → CCC#CCN + O=[NH+][O-]
Broken: C-N in CCC#CC[N+](=O)[O-] 45.8, N-H in N (ammonia) 107.2
Formed: C-N in CCC#CCN 73.4, N-H in O=[NH+][O-] 70.4
ΔH = 153.0 - 143.8 = 9.2 kcal/mol

CCCC#CCC(=O)O + CCl (chloromethane) → CC#CCC(=O)O + CCCCl
Broken: C-C in CCCC#CCC(=O)O 126.2, C-Cl in CCl (chloromethane) 83.6
Formed: C-C in CC#CCC(=O)O 126.5, C-Cl in CCCCl 85.1
ΔH = 209.8 - 211.6 = -1.8 kcal/mol

CCCC#CCC(C)=O + F (hydrogen fluoride) → CCCC#CCF + CC=O (acetaldehyde)
Broken: C-C in CCCC#CCC(C)=O 71.4, F-H in F (hydrogen fluoride) 136.3
Formed: C-F in CCCC#CCF 97.9, C-H in CC=O (acetaldehyde) 89.1
ΔH = 207.7 - 187.0 = 20.7 kcal/mol

CCCC#CCC1CC1 + N (ammonia) → NC1CC1 (aminocyclopropane) + CC#CCCC
Broken: C-C in CCCC#CCC1CC1 87.5, N-H in N (ammonia) 107.2
Formed: C-N in NC1CC1 (aminocyclopropane) 95.6, C-H in CC#CCCC 90.7
ΔH = 194.7 - 186.3 = 8.4 kcal/mol

CCCC#CC[N+](=O)[O-] + Br (hydrogen bromide) → CCCC#CBr + C[N+](=O)[O-] (nitromethane)
Broken: C-C in CCCC#CC[N+](=O)[O-] 120.7, Br-H in Br (hydrogen bromide) 87.2
Formed: C-Br in CCCC#CBr 95.5, C-H in C[N+](=O)[O-] (nitromethane) 101.0
ΔH = 207.9 - 196.5 = 11.4 kcal/mol